Conformers (computed, gas phase, atoms numbered as in the SMILES, hydrogens last, ±0.1 kcal/mol):

CS(=O)(=O)[N@@]1C[C@@H]1c1cccs1:

conformer: shape | ΔE (kcal/mol)
1: C1-S2-N5-C6 -163°; C6-C7-C8-C9 -59° | 0.00
2: C1-S2-N5-C6 100°; C6-C7-C8-C9 -71° | 0.47
3: C1-S2-N5-C6 -166°; C6-C7-C8-C9 15° | 0.50

CS(=O)(=O)[N@@]1C[C@H]1c1cccs1:

1: C1-S2-N5-C6 102°; C6-C7-C8-C9 146° | 0.00
2: C1-S2-N5-C6 -146°; C6-C7-C8-C9 -4° | 0.54
3: C1-S2-N5-C6 -151°; C6-C7-C8-C9 167° | 0.96
4: C1-S2-N5-C6 -30°; C6-C7-C8-C9 142° | 2.28
5: C1-S2-N5-C6 -35°; C6-C7-C8-C9 -33° | 3.02

C[S@@](=O)[C@H]1C[N@@]1C(C)(C)C:

1: C1-S2-C4-C5 102°; C5-N6-C7-C8 158° | 0.00
2: C1-S2-C4-C5 -146°; C5-N6-C7-C8 166° | 3.69

C[S@@](=O)[C@H]1C[N@]1C(C)(C)C:

1: C1-S2-C4-C5 93°; C5-N6-C7-C8 -37° | 0.00
2: C1-S2-C4-C5 -123°; C5-N6-C7-C8 -27° | 0.00
3: C1-S2-C4-C5 -77°; C5-N6-C7-C8 -35° | 1.72

C[S@@](=O)[C@@H]1C[N@@]1CCl:

1: C1-S2-C4-C5 146°; C5-N6-C7-Cl8 36° | 0.00
2: C1-S2-C4-C5 148°; C5-N6-C7-Cl8 152° | 2.09
3: C1-S2-C4-C5 142°; C5-N6-C7-Cl8 -88° | 2.98

C[S@@](=O)[C@@H]1C[N@]1CCl:

1: C1-S2-C4-C5 -96°; C5-N6-C7-Cl8 -153° | 0.00
2: C1-S2-C4-C5 -97°; C5-N6-C7-Cl8 91° | 0.57
3: C1-S2-C4-C5 173°; C5-N6-C7-Cl8 -151° | 1.06